Enthalpies of isomers, computed (gas phase, 298.15 K, ±0.3 kcal/mol)

**C16H20O**

isomer,ΔH relative to the lowest isomer listed (kcal/mol)
O=C1CC[C@H](Cc2ccccc2)C[C@@H]1C1CC1,0.0
O=C1CC[C@H](Cc2ccccc2)C[C@H]1C1CC1,0.7

**C6H9NO**

isomer,ΔH relative to the lowest isomer listed (kcal/mol)
C=CC/C(C=O)=N\C,0.0
C=CC/C(C=O)=N/C,5.2

**C12H16ClN3O4**

isomer,ΔH relative to the lowest isomer listed (kcal/mol)
C[C@]1(C(=O)c2nc[nH]n2)CO[C@H]2C[C@@](O)(Cl)CCO[C@H]21,0.0
C[C@]1(C(=O)c2nc[nH]n2)CO[C@H]2C[C@@](O)(Cl)CCO[C@@H]21,3.9
C[C@]1(C(=O)c2nc[nH]n2)CO[C@@H]2C[C@@](O)(Cl)CCO[C@H]21,4.4
C[C@]1(C(=O)c2nc[nH]n2)CO[C@@H]2C[C@](O)(Cl)CCO[C@H]21,4.7

**C14H22N2O3**

isomer,ΔH relative to the lowest isomer listed (kcal/mol)
CC(C)c1ccc(CO)cc1O[C@H]1NCC[C@@H]1NO,0.0
CC(C)c1ccc(CO)cc1O[C@H]1NCC[C@H]1NO,1.3